Tautomeric equilibria (calculated, isolated molecules, 298.15 K, ±1 to 3 kJ/mol)

tautomer A,tautomer B,ΔH (A to B) (kJ/mol),ΔG (A to B) (kJ/mol),B at equilibrium (%)
CC(=O)CC(N)CN,CC(O)=CC(N)CN,25,31,<1
CC(=O)CC(N)CN,C=C(O)CC(N)CN,34,41,<1
CC(C)c1ccc(C(F)(F)F)cn1,CC(C)=C1C=CC(C(F)(F)F)=CN1,81,78,<1
NC(=O)COCO,N=C(O)COCO,50,52,<1
NC(=O)COCO,NC(O)=COCO,97,98,<1
C=CC=NO,C=CCN=O,82,78,<1
Cc1ccc(CPC(N)=O)cc1,Cc1ccc(CPC(=N)O)cc1,53,54,<1
CC(C)COC(=O)NCS(C)(=O)=O,CC(C)COC(O)=NCS(C)(=O)=O,68,71,<1
CC(=O)OCOCCCO,C=C(O)OCOCCCO,111,111,<1
CN(C)N1CCC(C(F)(F)F)CC1=O,CN(C)N1CCC(C(F)(F)F)C=C1O,75,78,<1